Conformers, calculated (isolated molecules, atoms numbered as in the SMILES, hydrogens last, machine-learned potential, ±0.1 kcal/mol):

**CCNS(=O)(=O)CN(C)C**

conformer: shape, energy above the lowest (kcal/mol)
1: C1-C2-N3-S4 -167°; C2-N3-S4-O5 49°; N3-S4-C7-N8 -55°; S4-C7-N8-C9 150°, 0.00
2: C1-C2-N3-S4 83°; C2-N3-S4-O5 -145°; N3-S4-C7-N8 -176°; S4-C7-N8-C9 -64°, 0.81
3: C1-C2-N3-S4 83°; C2-N3-S4-O5 -14°; N3-S4-C7-N8 77°; S4-C7-N8-C9 72°, 1.20
4: C1-C2-N3-S4 179°; C2-N3-S4-O5 -21°; N3-S4-C7-N8 77°; S4-C7-N8-C9 71°, 1.41

**CCNS(=O)(=O)CNC(C)=O**

1: C1-C2-N3-S4 -168°; C2-N3-S4-O5 48°; N3-S4-C7-N8 -69°; S4-C7-N8-C9 94°; C7-N8-C9-C10 -174°, 0.00
2: C1-C2-N3-S4 -170°; C2-N3-S4-O5 -164°; N3-S4-C7-N8 58°; S4-C7-N8-C9 -94°; C7-N8-C9-C10 168°, 0.44
3: C1-C2-N3-S4 -87°; C2-N3-S4-O5 162°; N3-S4-C7-N8 -58°; S4-C7-N8-C9 96°; C7-N8-C9-C10 -170°, 0.97
4: C1-C2-N3-S4 -96°; C2-N3-S4-O5 178°; N3-S4-C7-N8 -66°; S4-C7-N8-C9 94°; C7-N8-C9-C10 -176°, 1.14
5: C1-C2-N3-S4 -148°; C2-N3-S4-O5 -14°; N3-S4-C7-N8 -66°; S4-C7-N8-C9 103°; C7-N8-C9-C10 -174°, 2.12

**CCNS(=O)(=O)CS(C)(=O)=O**

1: C1-C2-N3-S4 167°; C2-N3-S4-O5 -45°; N3-S4-C7-S8 63°; S4-C7-S8-C9 73°; hydrogen bond N3-H···O10 2.23 Å, 0.00
2: C1-C2-N3-S4 -87°; C2-N3-S4-O5 9°; N3-S4-C7-S8 71°; S4-C7-S8-C9 72°, 2.65
3: C1-C2-N3-S4 174°; C2-N3-S4-O5 -52°; N3-S4-C7-S8 -69°; S4-C7-S8-C9 -75°; hydrogen bond N3-H···O10 2.11 Å, 2.70

**CCNS(=O)(=O)CSC**

1: C1-C2-N3-S4 -166°; C2-N3-S4-O5 49°; N3-S4-C7-S8 -56°; S4-C7-S8-C9 -79°, 0.00
2: C1-C2-N3-S4 -84°; C2-N3-S4-O5 143°; N3-S4-C7-S8 61°; S4-C7-S8-C9 81°, 0.70
3: C1-C2-N3-S4 85°; C2-N3-S4-O5 -9°; N3-S4-C7-S8 -54°; S4-C7-S8-C9 93°, 2.27
4: C1-C2-N3-S4 -176°; C2-N3-S4-O5 -8°; N3-S4-C7-S8 -54°; S4-C7-S8-C9 95°, 2.63

**CCNS(=O)(=O)Cc1ccccc1**

1: C1-C2-N3-S4 85°; C2-N3-S4-O5 -14°; N3-S4-C7-C8 -56°; S4-C7-C8-C9 98°, 0.00
2: C1-C2-N3-S4 -169°; C2-N3-S4-O5 -14°; N3-S4-C7-C8 -56°; S4-C7-C8-C9 -79°, 0.00
3: C1-C2-N3-S4 -166°; C2-N3-S4-O5 179°; N3-S4-C7-C8 -54°; S4-C7-C8-C9 108°, 0.41
4: C1-C2-N3-S4 -170°; C2-N3-S4-O5 47°; N3-S4-C7-C8 -53°; S4-C7-C8-C9 -71°, 0.41
5: C1-C2-N3-S4 -85°; C2-N3-S4-O5 4°; N3-S4-C7-C8 -61°; S4-C7-C8-C9 104°, 0.99

**CCS(=O)(=O)NCC(N)=O**

1: C1-C2-S3-O4 -174°; C2-S3-N6-C7 102°; S3-N6-C7-C8 90°; N6-C7-C8-N9 -65°; C7-C8-N9-H19 176°; hydrogen bond N9-H···O5 2.06 Å, 0.00
2: C1-C2-S3-O4 62°; C2-S3-N6-C7 -92°; S3-N6-C7-C8 -92°; N6-C7-C8-N9 51°; C7-C8-N9-H19 176°; hydrogen bond N9-H···O4 2.03 Å, 0.09
3: C1-C2-S3-O4 176°; C2-S3-N6-C7 65°; S3-N6-C7-C8 140°; N6-C7-C8-N9 -21°; C7-C8-N9-H19 -173°, 0.75
4: C1-C2-S3-O4 69°; C2-S3-N6-C7 68°; S3-N6-C7-C8 136°; N6-C7-C8-N9 -18°; C7-C8-N9-H19 -172°, 1.01
5: C1-C2-S3-O4 169°; C2-S3-N6-C7 74°; S3-N6-C7-C8 -102°; N6-C7-C8-N9 174°; C7-C8-N9-H19 2°, 1.22